**Conformers (calculated, gas phase, atoms numbered as in the SMILES, hydrogens last, ±0.004 eV)**

**O=C(Nc1cc2ccccc2cn1)[C@@H]1CC[C@@H]2CCCC[C@H]2C1**

| conformer | shape | relative energy (eV) |
| --- | --- | --- |
| 1 | O1-C2-N3-C4 -4°; C2-N3-C4-C5 5°; O1-C2-C14-C15 87° | 0.000 |
| 2 | O1-C2-N3-C4 3°; C2-N3-C4-C5 -1°; O1-C2-C14-C15 44° | 0.038 |
| 3 | O1-C2-N3-C4 -3°; C2-N3-C4-C5 1°; O1-C2-C14-C15 124° | 0.054 |
| 4 | O1-C2-N3-C4 1°; C2-N3-C4-C5 -5°; O1-C2-C14-C15 119° | 0.056 |
| 5 | O1-C2-N3-C4 1°; C2-N3-C4-C5 1°; O1-C2-C14-C15 -7° | 0.056 |

**O=C(Nc1cc2ccccc2cn1)[C@@H]1CC[C@H]2CCCC[C@@H]2C1**

| conformer | shape | relative energy (eV) |
| --- | --- | --- |
| 1 | O1-C2-N3-C4 -1°; C2-N3-C4-C5 0°; O1-C2-C14-C15 64°; C2 on C14 equatorial; C18 on C17 equatorial; C21 on C22 equatorial; C16 on C17 equatorial; C23 on C22 equatorial | 0.000 |
| 2 | O1-C2-N3-C4 2°; C2-N3-C4-C5 -1°; O1-C2-C14-C15 49°; C2 on C14 equatorial; C18 on C17 equatorial; C21 on C22 equatorial; C16 on C17 equatorial; C23 on C22 equatorial | 0.001 |
| 3 | O1-C2-N3-C4 4°; C2-N3-C4-C5 -4°; O1-C2-C14-C15 41°; C2 on C14 equatorial; C18 on C17 equatorial; C21 on C22 equatorial; C16 on C17 equatorial; C23 on C22 equatorial | 0.003 |
| 4 | O1-C2-N3-C4 1°; C2-N3-C4-C5 1°; O1-C2-C14-C15 -62°; C2 on C14 equatorial; C18 on C17 equatorial; C21 on C22 equatorial; C16 on C17 equatorial; C23 on C22 equatorial | 0.035 |
| 5 | O1-C2-N3-C4 -3°; C2-N3-C4-C5 4°; O1-C2-C14-C15 -148°; C2 on C14 equatorial; C18 on C17 equatorial; C21 on C22 equatorial; C16 on C17 equatorial; C23 on C22 equatorial | 0.045 |

**O=C(Nc1cc2ccccc2cn1)[C@@H]1CC[C@H]2CCCC[C@H]2C1**

| conformer | shape | relative energy (eV) |
| --- | --- | --- |
| 1 | O1-C2-N3-C4 -5°; C2-N3-C4-C5 6°; O1-C2-C14-C15 86°; C2 on C14 equatorial; C18 on C17 equatorial; C21 on C22 axial; C16 on C17 axial; C23 on C22 equatorial | 0.000 |
| 2 | O1-C2-N3-C4 175°; C2-N3-C4-C5 28°; O1-C2-C14-C15 14°; C2 on C14 equatorial; C18 on C17 equatorial; C21 on C22 axial; C16 on C17 axial; C23 on C22 equatorial | 0.219 |
| 3 | O1-C2-N3-C4 178°; C2-N3-C4-C5 173°; O1-C2-C14-C15 101°; C2 on C14 equatorial; C18 on C17 equatorial; C21 on C22 axial; C16 on C17 axial; C23 on C22 equatorial | 0.223 |
| 4 | O1-C2-N3-C4 4°; C2-N3-C4-C5 -4°; O1-C2-C14-C15 34° | 0.234 |
| 5 | O1-C2-N3-C4 3°; C2-N3-C4-C5 -2°; O1-C2-C14-C15 48° | 0.255 |